Tautomeric equilibria, computed (isolated molecules, 298.15 K, ±2 kJ/mol)

| tautomer A | tautomer B | ΔH (A to B) (kJ/mol) | ΔG (A to B) (kJ/mol) |
| --- | --- | --- | --- |
| CC1CC(C(C)C)OC1=O | CC1=C(O)OC(C(C)C)C1 | 101 | 98 |
| NCC(CCCO)C(N)=O | NCC(CCCO)=C(N)O | 80 | 80 |
| NCC(CCCO)C(N)=O | N=C(O)C(CN)CCCO | 37 | 40 |
| CCC(Cc1cccs1)C(=O)O | CCC(Cc1cccs1)=C(O)O | 102 | 102 |
| CC(=O)NC(=O)CCC(=O)OC(C)=O | C=C(O)N=C(O)CC=C(O)OC(=C)O | 314 | 320 |
| CC(=O)NC(=O)CCC(=O)OC(C)=O | C=C(O)OC(O)=CC=C(O)NC(C)=O | 230 | 229 |
| CC(=O)NC(=O)CCC(=O)OC(C)=O | C=C(O)NC(O)=CC=C(O)OC(=C)O | 349 | 350 |
| CC(=O)NC(=O)CCC(=O)OC(C)=O | C=C(O)NC(O)=CCC(=O)OC(=C)O | 263 | 263 |
| COC(=O)c1nc(OC(C)=O)c[nH]1 | COC(=O)c1ncc(OC(C)=O)[nH]1 | 13 | 13 |
| COC(=O)c1nc(OC(C)=O)c[nH]1 | C=C(O)OC1=NC(=C(O)OC)N=C1 | 191 | 195 |
| COC(=O)c1nc(OC(C)=O)c[nH]1 | COC(=O)C1N=CC(OC(C)=O)=N1 | 82 | 81 |
| COC(=O)c1nc(OC(C)=O)c[nH]1 | C=C(O)Oc1c[nH]c(C(=O)OC)n1 | 101 | 105 |
| CC(=O)OC1CCN(CO)C(=O)C1 | C=C(O)OC1C=C(O)N(CO)CC1 | 201 | 203 |
| CC(=O)OC1CCN(CO)C(=O)C1 | C=C(O)OC1CCN(CO)C(=O)C1 | 114 | 116 |
| CC(=O)OC1CCN(CO)C(=O)C1 | CC(=O)OC1C=C(O)N(CO)CC1 | 94 | 92 |
| CC(C)CNC(=O)c1cccc([N+](=O)[O-])c1 | CC(C)CN=C(O)c1cccc([N+](=O)[O-])c1 | 55 | 55 |
| O=[N+]([O-])c1cc(O)no1 | O=c1cc([N+](=O)[O-])o[nH]1 | 24 | 24 |